# Computed bond dissociation enthalpies of CC(=O)OC(O)C(=O)OCN (isolated molecules, 298.15 K, some bonds left out, from a machine-learned potential, ±0.5 kcal/mol)

| bond | radicals formed | bond dissociation enthalpy (kcal/mol) |
| --- | --- | --- |
| O-H | CC(=O)OC([O])C(=O)OCN + [H] (hydrogen atom) | 106.7 |
| N-H | CC(=O)OC(O)C(=O)OC[NH] + [H] (hydrogen atom) | 103.5 |
| C-O | CC(=O)OC(O)[C]=O + NC[O] | 100.5 |
| C-H | [CH2]C(=O)OC(O)C(=O)OCN + [H] (hydrogen atom) | 98.6 |
| C-O | C[C]=O (acetyl radical) + NCOC(=O)C([O])O | 98.3 |
| C-H | CC(=O)OC(O)C(=O)O[CH]N + [H] (hydrogen atom) | 97.7 |
| C-C | [CH3] (methyl radical) + NCOC(=O)C(O)O[C]=O | 94.8 |
| C-O | CC(=O)O[CH]C(=O)OCN + [OH] (hydroxyl radical) | 93.3 |
| C-H | CC(=O)O[C](O)C(=O)OCN + [H] (hydrogen atom) | 89.6 |
| C-O | CC(=O)OC(O)C([O])=O + [CH2]N | 89.5 |
| C-C | CC(=O)O[CH]O + NCO[C]=O | 87.0 |
| C-O | CC([O])=O + NCOC(=O)[CH]O | 76.7 |